## Conformers, calculated (isolated molecules, atoms numbered as in the SMILES, hydrogens last, from a machine-learned potential, ±0.4 kJ/mol)

### COc1cc(C(F)(F)F)[nH]n1

conformer: shape | energy above the lowest (kJ/mol)
- 1: C1-O2-C3-C4 180°; C4-C5-C6-F7 180° | 0.00
- 2: C1-O2-C3-C4 1°; C4-C5-C6-F7 179° | 10.61

### N#CCNS(=O)(=O)CC1CC1

- 1: C2-C3-N4-S5 -79°; C3-N4-S5-O6 -165°; N4-S5-C8-C9 68°; S5-C8-C9-C10 -157° | 0.00
- 2: C2-C3-N4-S5 83°; C3-N4-S5-O6 171°; N4-S5-C8-C9 -53°; S5-C8-C9-C10 -72° | 3.91
- 3: C2-C3-N4-S5 -119°; C3-N4-S5-O6 -145°; N4-S5-C8-C9 -48°; S5-C8-C9-C10 -141° | 5.67
- 4: C2-C3-N4-S5 85°; C3-N4-S5-O6 19°; N4-S5-C8-C9 -65°; S5-C8-C9-C10 90° | 5.83
- 5: C2-C3-N4-S5 82°; C3-N4-S5-O6 171°; N4-S5-C8-C9 -176°; S5-C8-C9-C10 -80° | 6.76